# Calculated proton affinities (gas phase, 298.15 K, ±0.6 kcal/mol)

## NC(=O)c1cc2ccc(C(=O)O)cc2o1

| ion formed | atom | proton affinity (kcal/mol) |
| --- | --- | --- |
| NC(=[OH+])c1cc2ccc(C(=O)O)cc2o1 | O | 208.8 |
| NC(=O)c1cc2ccc(C(O)=[OH+])cc2o1 | O | 198.4 |

## NC(=O)c1cc2ccc(C=O)cc2o1

| ion formed | atom | proton affinity (kcal/mol) |
| --- | --- | --- |
| NC(=[OH+])c1cc2ccc(C=O)cc2o1 | O | 207.7 |
| NC(=O)c1cc2ccc(C=[OH+])cc2o1 | O | 203.2 |

## NC(=O)c1cc2ccc(S)cc2o1

| ion formed | atom | proton affinity (kcal/mol) |
| --- | --- | --- |
| NC(=[OH+])c1cc2ccc(S)cc2o1 | O | 213.3 |
| NC(=O)c1cc2ccc([SH2+])cc2o1 | S | 188.3 |

## NC(=O)c1ccc2cc(Br)oc2c1

| ion formed | atom | proton affinity (kcal/mol) |
| --- | --- | --- |
| NC(=[OH+])c1ccc2cc(Br)oc2c1 | O | 214.4 |

## NC(=O)c1ccc2cc(C(=O)O)oc2c1

| ion formed | atom | proton affinity (kcal/mol) |
| --- | --- | --- |
| NC(=[OH+])c1ccc2cc(C(=O)O)oc2c1 | O | 212.4 |
| NC(=O)c1ccc2cc(C(O)=[OH+])oc2c1 | O | 199.9 |

## NC(=O)c1ccc2cc(C(F)(F)F)oc2c1

| ion formed | atom | proton affinity (kcal/mol) |
| --- | --- | --- |
| NC(=[OH+])c1ccc2cc(C(F)(F)F)oc2c1 | O | 210.6 |

## NC(=O)c1ccc2cc(C(N)=O)oc2c1

| ion formed | atom | proton affinity (kcal/mol) |
| --- | --- | --- |
| NC(=O)c1cc2ccc(C(N)=[OH+])cc2o1 | O | 212.3 |
| NC(=O)c1ccc2cc(C(N)=[OH+])oc2c1 | O | 210.1 |

## NC(=O)c1ccc2cc(C=O)oc2c1

| ion formed | atom | proton affinity (kcal/mol) |
| --- | --- | --- |
| NC(=[OH+])c1ccc2cc(C=O)oc2c1 | O | 211.0 |
| NC(=O)c1ccc2cc(C=[OH+])oc2c1 | O | 203.4 |